Calculated positions (Å), displacements from the relaxed shape (Å), forces (kJ/mol/Å, ±0.9) and work on the way back, half of force times distance (kJ/mol), a distorted molecule. Atoms in the order of the SMILES, hydrogens last

C[C@@H](OO)S(C)(=O)=O:

atom x y z dx dy dz Fx Fy Fz work
C1 -0.766 1.560 0.593 0.039 0.086 -0.059 -180.7 -275.1 501.9 30.2
C2 0.261 0.877 -0.051 -0.137 0.011 -0.022 605.5 -159.6 -374.4 38.2
O3 1.334 0.261 0.920 0.020 -0.212 -0.042 -663.3 108.4 127.6 20.8
O4 2.574 0.332 0.524 -0.059 -0.071 0.154 347.0 -137.2 -412.0 37.1
S5 -0.119 -0.575 -1.102 -0.090 0.007 -0.075 1407.4 -668.5 1777.3 132.3
C6 -0.916 -1.788 0.212 -0.052 -0.131 0.117 -275.2 973.8 68.0 52.7
O7 -0.908 -0.353 -2.038 0.026 -0.177 0.023 -1442.4 473.5 -1634.5 79.5
O8 1.143 -1.232 -1.468 -0.078 -0.016 -0.098 -44.5 122.7 84.7 3.4
H9 -0.473 2.368 1.139 0.047 -0.060 0.051 102.2 261.7 72.3 3.6
H10 -1.180 0.935 1.507 -0.016 0.109 0.058 73.4 52.0 -165.9 2.6
H11 -1.598 1.708 0.046 0.003 0.076 0.118 -247.6 84.3 -211.9 9.7
H12 0.822 1.516 -0.903 -0.046 -0.031 -0.163 -74.9 -98.7 203.6 13.3
H13 2.534 -0.343 -0.265 -0.003 0.040 -0.068 72.5 134.7 160.0 2.9
H14 -0.235 -1.742 0.986 0.005 0.056 0.013 94.5 -24.5 170.8 -0.7
H15 -2.013 -1.044 0.407 -0.179 0.198 0.059 306.1 -301.6 -37.0 58.3
H16 -0.906 -2.534 -0.383 0.074 0.060 0.060 -80.1 -546.1 -330.4 29.3

Sum of the work: 513.1 kJ/mol. Energy above the relaxed shape: 504.6 kJ/mol